Effects of one substituent, calculated (gas phase, 298.15 K, ±0.02 eV):

Deprotonation enthalpy:

substituent      molecule                         product                              deprotonation enthalpy (eV)
hydroxymethyl    C[Si](C)(C)CC(=O)CC(O)CO         C[Si](C)(C)CC(=O)[CH-]C(O)CO         15.152
chloromethyl     C[Si](C)(C)CC(=O)CC(O)CCl        C[Si](C)(C)CC(=O)[CH-]C(O)CCl        15.170
vinyl            C=CC(O)CC(=O)C[Si](C)(C)C        C=CC(O)[CH-]C(=O)C[Si](C)(C)C        15.389
formyl           C[Si](C)(C)CC(=O)CC(O)C=O        C[Si](C)(C)CC(=O)[CH-]C(O)C=O        15.069
trifluoromethyl  C[Si](C)(C)CC(=O)CC(O)C(F)(F)F   C[Si](C)(C)CC(=O)[CH-]C(O)C(F)(F)F   14.950
H                C[Si](C)(C)CC(=O)CCO             C[Si](C)(C)CC(=O)[CH-]CO             15.467
benzyl           C[Si](C)(C)CC(=O)CC(O)Cc1ccccc1  C[Si](C)(C)CC(=O)[CH-]C(O)Cc1ccccc1  15.360

substituent      molecule           product                deprotonation enthalpy (eV)
carbamoyl        CCCCCC(N)=O        CCCC[CH-]C(N)=O        16.208
methoxycarbonyl  CCCCCC(=O)OC       CCCC[CH-]C(=O)OC       16.075
cyano            CCCCCC#N           CCCC[CH-]C#N           16.239
carboxy          CCCCCC(=O)O        CCCC[CH-]C(=O)O        15.929
methylsulfonyl   CCCCCS(C)(=O)=O    CCCC[CH-]S(C)(=O)=O    15.988
acetyl           CCCCCC(C)=O        CCCC[CH-]C(C)=O        15.854
nitro            CCCCC[N+](=O)[O-]  CCCC[CH-][N+](=O)[O-]  15.431
formyl           CCCCCC=O           CCCC[CH-]C=O           15.779

Oxime formation with NO:

substituent                molecule                              product                               reaction enthalpy (eV)
benzyl                     O=C(Cc1ccccc1)Cc1ccco1                ON=C(Cc1ccccc1)Cc1ccco1 + O           -0.488
allyl                      C=CCC(=O)Cc1ccco1                     C=CCC(Cc1ccco1)=NO + O                -0.475
methyl                     2-(2-oxopropyl)furan, CC(=O)Cc1ccco1  CC(Cc1ccco1)=NO + O                   -0.473
hydroxymethyl              O=C(CO)Cc1ccco1                       OCC(Cc1ccco1)=NO + O                  -0.386
H                          O=CCc1ccco1                           ON=CCc1ccco1 + O                      -0.579
vinyl                      C=CC(=O)Cc1ccco1                      C=CC(Cc1ccco1)=NO + O                 -0.551
4-(trifluoromethyl)phenyl  O=C(Cc1ccco1)c1ccc(C(F)(F)F)cc1       ON=C(Cc1ccco1)c1ccc(C(F)(F)F)cc1 + O  -0.478